Electron affinities of radicals (computed, gas phase, 298.15 K, ±2 kJ/mol)

radical,anion,electron affinity (kJ/mol)
[O]N=CCc1ccc([N+](=O)[O-])cc1,O=[N+]([O-])c1ccc(CC=N[O-])cc1,210